Calculated enthalpies of isomers (gas phase, 298.15 K, ±1.1 kJ/mol)

**C9H14N2O**

isomer	enthalpy above the lowest of these (kJ/mol)
CC#C/C=C\N(C)CNC(C)=O	0
CC#C/C=C/N(C)CNC(C)=O	5

**C3H4N2O2S2**

isomer	enthalpy above the lowest of these (kJ/mol)
NS(=O)(=O)c1cscn1	0
NS(=O)(=O)c1nccs1	8
NS(=O)(=O)c1cncs1	9
NS(=O)(=O)c1cnsc1	10
NS(=O)(=O)c1ccns1	18
CS(=O)(=O)c1ncsn1	39
CS(=O)(=O)c1cnsn1	42
CS(=O)(=O)c1nncs1	100
CS(=O)(=O)c1csnn1	114
CS(=O)(=O)c1cnns1	116
N#CCSSC[N+](=O)[O-]	260

**C8H12BN3O5S**

isomer	enthalpy above the lowest of these (kJ/mol)
C[C@H](/C(=N/O)c1cnc(B(O)O)cn1)S(C)(=O)=O	0
C[C@H](/C(=N\O)c1cnc(B(O)O)cn1)S(C)(=O)=O	2

**C8H14O4S**

isomer	enthalpy above the lowest of these (kJ/mol)
COC(=O)[C@H]1CC[C@H](S(C)(=O)=O)C1	0
COC(=O)[C@H]1CC[C@@H](S(C)(=O)=O)C1	1

**C6H10FNO**

isomer	enthalpy above the lowest of these (kJ/mol)
CC(=O)N/C=C\CCF	0
OCC/C=C/C=N/CF	111

**C8H19OPSi**

isomer	enthalpy above the lowest of these (kJ/mol)
CP(C)CO/C=C/[Si](C)(C)C	0
CP(C)CO/C=C\[Si](C)(C)C	6